Relaxed molecules, calculated positions (Å). Atoms in no particular order

atom,x (Å),y (Å),z (Å)
H1,-3.641,-1.468,0.487
C2,0.382,-2.446,1.126
O3,-0.709,0.174,0.529
H4,1.251,0.893,-2.689
H5,1.820,2.548,-2.701
H6,2.981,1.230,-2.483
H7,2.574,1.443,1.185
H8,-1.416,-1.369,-0.633
H9,-1.722,-2.859,1.370
C10,2.744,1.373,0.120
H11,1.063,-1.597,1.151
C12,1.780,1.657,-0.757
C13,-1.553,-0.994,0.381
C14,-2.996,-0.598,0.601
H15,-3.128,-0.198,1.606
H16,0.711,-3.170,1.869
H17,0.464,-2.913,0.144
H18,-1.130,-1.559,2.390
C19,-1.048,-2.000,1.394
H20,0.068,2.945,-0.852
C21,1.977,1.572,-2.240
H22,-3.301,0.153,-0.124
H23,0.422,2.305,0.773
C24,-0.582,0.962,-0.548
O25,-1.147,0.776,-1.597
C26,0.405,2.075,-0.290
H27,3.726,1.065,-0.213

Bonds of each atom but hydrogen, with their lengths:
C2: H11 1.089, H16 1.088, H17 1.090, C19 1.522
O3: C13 1.449, C24 1.341
C10: H7 1.081, C12 1.334, H27 1.082
C12: C10 1.334, C21 1.498, C26 1.511
C13: O3 1.449, H8 1.090, C14 1.512, C19 1.514
C14: H1 1.089, C13 1.512, H15 1.090, H22 1.087
C19: C2 1.522, H9 1.092, C13 1.514, H18 1.092
C21: H4 1.091, H5 1.091, H6 1.088, C12 1.498
C24: O3 1.341, O25 1.206, C26 1.510
O25: C24 1.206
C26: C12 1.511, H20 1.089, H23 1.088, C24 1.510

Double bonds: C10=C12, C24=O25

SMILES: C=C(C)CC(=O)O[C@H](C)CC

Atoms in the order of the SMILES: C10, C12, C21, C26, C24, O25, O3, C13, C14, C19, C2


atom,x (Å),y (Å),z (Å)
C1,1.430,0.906,-0.503
H2,0.933,2.649,-1.555
H3,1.755,-2.596,1.810
H4,0.216,0.079,1.842
C5,-1.802,2.071,-1.362
C6,0.638,1.645,-1.277
C7,-0.677,1.154,-1.806
F8,-1.942,2.103,-0.035
F9,-2.977,1.683,-1.877
C10,0.934,-1.922,2.033
F11,-1.592,3.330,-1.770
H12,-0.685,1.239,-2.899
C13,-0.103,-2.371,2.738
C14,-0.168,-0.988,-0.639
H15,-0.141,-3.389,3.099
H16,-0.939,-1.726,2.973
H17,1.924,-1.146,-0.352
H18,-0.448,-2.006,-0.395
C19,1.108,-0.481,-0.043
C20,1.054,-0.529,1.500
H21,1.971,-0.072,1.883
H22,2.368,1.326,-0.160
C23,-0.972,-0.264,-1.415
H24,-1.889,-0.694,-1.796

Bonds of each atom but hydrogen, with their lengths:
C1: C6 1.331, C19 1.496, H22 1.083
C5: C7 1.518, F8 1.335, F9 1.340, F11 1.340
C6: C1 1.331, H2 1.083, C7 1.500
C7: C5 1.518, C6 1.500, H12 1.096, C23 1.500
F8: C5 1.335
F9: C5 1.340
C10: H3 1.085, C13 1.332, C20 1.496
F11: C5 1.340
C13: C10 1.332, H15 1.081, H16 1.082
C14: H18 1.084, C19 1.497, C23 1.331
C19: C1 1.496, C14 1.497, H17 1.097, C20 1.545
C20: H4 1.090, C10 1.496, C19 1.545, H21 1.094
C23: C7 1.500, C14 1.331, H24 1.082

Double bonds: C1=C6, C10=C13, C14=C23

SMILES: C=CC[C@@H]1C=C[C@H](C(F)(F)F)C=C1

Atoms in the order of the SMILES: C13, C10, C20, C19, C1, C6, C7, C5, F9, F8, F11, C23, C14